Computed enthalpies of homolysis (isolated molecules, 298.15 K, some bonds left out, ±2 kJ/mol)

C=C(C)C1CCOC1=O

| bond | radicals formed | enthalpy of homolysis (kJ/mol) |
| --- | --- | --- |
| C-C | C=[C]C1CCOC1=O + methyl radical ([CH3]) | 418 |
| C-C | C=[C]C + O=C1[CH]CCO1 | 389 |
| C-H | [CH]=C(C)C1CCOC1=O + hydrogen atom ([H]) | 466 |
| C-H | [CH2]C(=C)C1CCOC1=O + hydrogen atom ([H]) | 374 |
| C-H | C=C(C)[C]1CCOC1=O + hydrogen atom ([H]) | 341 |
| C-H | C=C(C)C1[CH]COC1=O + hydrogen atom ([H]) | 413 |
| C-H | C=C(C)C1C[CH]OC1=O + hydrogen atom ([H]) | 407 |

C=C(C)C1COC(=O)C1CC

| bond | radicals formed | enthalpy of homolysis (kJ/mol) |
| --- | --- | --- |
| C-C | C=[C]C1COC(=O)C1CC + methyl radical ([CH3]) | 416 |
| C-C | C=[C]C + CCC1[CH]COC1=O | 407 |
| C-C | C=C(C)C1[CH]C(=O)OC1 + ethyl radical ([CH2]C) | 355 |
| C-C | [CH2]C1C(=O)OCC1C(=C)C + methyl radical ([CH3]) | 377 |
| C-H | [CH]=C(C)C1COC(=O)C1CC + hydrogen atom ([H]) | 470 |
| C-H | [CH2]C(=C)C1COC(=O)C1CC + hydrogen atom ([H]) | 371 |
| C-H | C=C(C)[C]1COC(=O)C1CC + hydrogen atom ([H]) | 354 |
| C-H | C=C(C)C1[CH]OC(=O)C1CC + hydrogen atom ([H]) | 406 |
| C-H | C=C(C)C1COC(=O)[C]1CC + hydrogen atom ([H]) | 381 |
| C-H | C=C(C)C1COC(=O)C1[CH]C + hydrogen atom ([H]) | 414 |
| C-H | [CH2]CC1C(=O)OCC1C(=C)C + hydrogen atom ([H]) | 424 |

C=C(C)C1COC(=O)C1F

| bond | radicals formed | enthalpy of homolysis (kJ/mol) |
| --- | --- | --- |
| C-C | C=[C]C1COC(=O)C1F + methyl radical ([CH3]) | 418 |
| C-C | C=[C]C + O=C1OC[CH]C1F | 409 |
| C-F | C=C(C)C1[CH]C(=O)OC1 + fluorine atom ([F]) | 433 |
| C-H | [CH]=C(C)C1COC(=O)C1F + hydrogen atom ([H]) | 465 |
| C-H | [CH2]C(=C)C1COC(=O)C1F + hydrogen atom ([H]) | 372 |
| C-H | C=C(C)[C]1COC(=O)C1F + hydrogen atom ([H]) | 357 |
| C-H | C=C(C)C1[CH]OC(=O)C1F + hydrogen atom ([H]) | 408 |
| C-H | C=C(C)C1COC(=O)[C]1F + hydrogen atom ([H]) | 389 |

C=C(C)C1COC(=O)C1c1ccc([N+](=O)[O-])cc1

| bond | radicals formed | enthalpy of homolysis (kJ/mol) |
| --- | --- | --- |
| C-C | C=[C]C1COC(=O)C1c1ccc([N+](=O)[O-])cc1 + methyl radical ([CH3]) | 416 |
| C-C | C=[C]C + O=C1OC[CH]C1c1ccc([N+](=O)[O-])cc1 | 409 |
| C-C | C=C(C)C1[CH]C(=O)OC1 + O=[N+]([O-])c1cc[c]cc1 | 411 |
| C-H | [CH]=C(C)C1COC(=O)C1c1ccc([N+](=O)[O-])cc1 + hydrogen atom ([H]) | 467 |
| C-H | [CH2]C(=C)C1COC(=O)C1c1ccc([N+](=O)[O-])cc1 + hydrogen atom ([H]) | 370 |
| C-H | C=C(C)[C]1COC(=O)C1c1ccc([N+](=O)[O-])cc1 + hydrogen atom ([H]) | 354 |
| C-H | C=C(C)C1[CH]OC(=O)C1c1ccc([N+](=O)[O-])cc1 + hydrogen atom ([H]) | 407 |
| C-H | C=C(C)C1COC(=O)[C]1c1ccc([N+](=O)[O-])cc1 + hydrogen atom ([H]) | 342 |
| C-H | C=C(C)C1COC(=O)C1c1[c]cc([N+](=O)[O-])cc1 + hydrogen atom ([H]) | 472 |
| C-H | C=C(C)C1COC(=O)C1c1c[c]c([N+](=O)[O-])cc1 + hydrogen atom ([H]) | 484 |